Conformers, calculated (gas phase, atoms numbered as in the SMILES, hydrogens last, machine-learned potential, ±0.4 kJ/mol)

C=CCN[C@@H](C(=O)O)c1ccc(OC)cc1:

conformer: shape | ΔE (kJ/mol)
1: C1-C2-C3-N4 125°; C2-C3-N4-C5 -70°; C3-N4-C5-C6 -173°; N4-C5-C6-O7 33°; C5-C6-O8-H24 -176° | 0.0
2: C1-C2-C3-N4 124°; C2-C3-N4-C5 -71°; C3-N4-C5-C6 -173°; N4-C5-C6-O7 33°; C5-C6-O8-H24 -176° | 0.4
3: C1-C2-C3-N4 4°; C2-C3-N4-C5 72°; C3-N4-C5-C6 90°; N4-C5-C6-O7 -162°; C5-C6-O8-H24 -5°; hydrogen bond O8-H···N4 1.90 Å | 1.1
4: C1-C2-C3-N4 125°; C2-C3-N4-C5 -71°; C3-N4-C5-C6 157°; N4-C5-C6-O7 163°; C5-C6-O8-H24 4°; hydrogen bond O8-H···N4 1.90 Å | 3.2
5: C1-C2-C3-N4 -8°; C2-C3-N4-C5 -78°; C3-N4-C5-C6 156°; N4-C5-C6-O7 166°; C5-C6-O8-H24 4°; hydrogen bond O8-H···N4 1.88 Å | 6.6

C=CCN[C@@H](C(=O)O)c1cccs1:

1: C1-C2-C3-N4 111°; C2-C3-N4-C5 -60°; C3-N4-C5-C6 160°; N4-C5-C6-O7 -17°; C5-C6-O8-H21 177° | 0.0
2: C1-C2-C3-N4 -7°; C2-C3-N4-C5 178°; C3-N4-C5-C6 158°; N4-C5-C6-O7 -13°; C5-C6-O8-H21 177° | 2.1
3: C1-C2-C3-N4 6°; C2-C3-N4-C5 -179°; C3-N4-C5-C6 -174°; N4-C5-C6-O7 35°; C5-C6-O8-H21 -176° | 4.7
4: C1-C2-C3-N4 -123°; C2-C3-N4-C5 72°; C3-N4-C5-C6 -90°; N4-C5-C6-O7 160°; C5-C6-O8-H21 8°; hydrogen bond O8-H···N4 1.92 Å | 5.8
5: C1-C2-C3-N4 -6°; C2-C3-N4-C5 178°; C3-N4-C5-C6 62°; N4-C5-C6-O7 31°; C5-C6-O8-H21 -177° | 6.8

C=CCN[C@@H](N)C(=O)O:

1: C1-C2-C3-N4 124°; C2-C3-N4-C5 -70°; C3-N4-C5-N6 92°; N4-C5-N6-H17 -81°; N4-C5-C7-O8 32°; hydrogen bond N4-H···O8 2.20 Å; hydrogen bond O9-H···N6 1.93 Å | 0.0
2: C1-C2-C3-N4 6°; C2-C3-N4-C5 -178°; C3-N4-C5-N6 83°; N4-C5-N6-H17 -90°; N4-C5-C7-O8 37°; hydrogen bond O9-H···N6 1.93 Å | 3.7
3: C1-C2-C3-N4 5°; C2-C3-N4-C5 -173°; C3-N4-C5-N6 -44°; N4-C5-N6-H17 -96°; N4-C5-C7-O8 -153°; hydrogen bond N6-H···O8 2.21 Å; hydrogen bond O9-H···N4 1.94 Å | 6.7
4: C1-C2-C3-N4 123°; C2-C3-N4-C5 75°; C3-N4-C5-N6 83°; N4-C5-N6-H17 30°; N4-C5-C7-O8 37°; hydrogen bond O9-H···N6 1.93 Å | 7.4
5: C1-C2-C3-N4 119°; C2-C3-N4-C5 -72°; C3-N4-C5-N6 171°; N4-C5-N6-H17 -158°; N4-C5-C7-O8 84°; hydrogen bond O9-H···N6 1.96 Å | 10.4

19
C=CCN[C@@H](N)C(=O)O conformer 1, 0.0 kJ/mol
C 0.998 -1.653 1.994
C -0.075 -1.599 1.206
C -1.021 -0.440 1.161
N -1.152 0.101 -0.188
C 0.023 0.792 -0.661
N 0.972 -0.034 -1.397
C -0.419 1.959 -1.555
O -1.442 2.563 -1.377
O 0.452 2.261 -2.514
H 1.643 -2.520 2.014
H 1.249 -0.831 2.652
H -0.310 -2.430 0.550
H -0.688 0.320 1.882
H -2.012 -0.776 1.469
H -1.931 0.747 -0.234
H 0.586 1.253 0.163
H 1.548 -0.559 -0.754
H 0.450 -0.712 -1.941
H 1.129 1.558 -2.471

19
C=CCN[C@@H](N)C(=O)O conformer 2, 3.7 kJ/mol
C 2.465 -1.700 -0.114
C 2.179 -0.753 -1.004
C 0.969 0.127 -0.968
N 0.172 -0.063 0.229
C -1.026 0.734 0.256
N -2.141 0.147 -0.476
C -1.427 0.941 1.723
O -0.618 1.106 2.595
O -2.742 0.963 1.929
H 1.807 -1.911 0.716
H 3.365 -2.290 -0.207
H 2.856 -0.574 -1.832
H 1.288 1.174 -1.087
H 0.345 -0.100 -1.839
H 0.715 0.152 1.058
H -0.876 1.746 -0.150
H -2.144 0.435 -1.443
H -2.051 -0.862 -0.452
H -3.137 0.729 1.067

19
C=CCN[C@@H](N)C(=O)O conformer 3, 6.7 kJ/mol
C -2.556 0.784 -1.175
C -2.216 0.622 0.102
C -0.841 0.321 0.611
N 0.156 0.341 -0.455
C 1.484 -0.093 -0.040
N 1.952 0.434 1.221
C 1.486 -1.628 0.027
O 2.215 -2.253 0.748
O 0.632 -2.199 -0.821
H -3.577 1.004 -1.450
H -1.833 0.692 -1.972
H -2.976 0.713 0.869
H -0.834 -0.676 1.060
H -0.584 1.009 1.420
H 0.201 1.264 -0.865
H 2.148 0.154 -0.876
H 2.537 1.246 1.092
H 2.493 -0.278 1.696
H 0.113 -1.457 -1.192

19
C=CCN[C@@H](N)C(=O)O conformer 4, 7.4 kJ/mol
C -0.084 -3.225 0.559
C -0.426 -1.956 0.340
C 0.138 -0.802 1.116
N 0.794 0.211 0.290
C -0.108 1.067 -0.437
N -0.615 2.187 0.347
C 0.628 1.601 -1.674
O 1.411 0.937 -2.297
O 0.288 2.843 -2.012
H -0.499 -4.032 -0.027
H 0.622 -3.486 1.337
H -1.132 -1.727 -0.451
H 0.858 -1.176 1.844
H -0.651 -0.303 1.684
H 1.432 -0.219 -0.370
H -0.988 0.542 -0.836
H 0.085 2.445 1.032
H -1.458 1.942 0.844
H -0.293 3.151 -1.289